## Computed tautomers (isolated molecules, 298.15 K, machine-learned potential, ±0.02 eV)

{"tautomer_a": "C=Cc1cccc(C(=O)CC(=O)O)c1", "tautomer_b": "C=Cc1cccc(C(O)=CC(=O)O)c1", "delta_h_a_to_b_ev": -0.107, "delta_g_a_to_b_ev": -0.074}
{"tautomer_a": "C=Cc1cccc(C(=O)CC(=O)O)c1", "tautomer_b": "C=Cc1cccc(C(=O)C=C(O)O)c1", "delta_h_a_to_b_ev": 0.179, "delta_g_a_to_b_ev": 0.215}
{"tautomer_a": "COC(=S)CCCl", "tautomer_b": "COC(S)=CCCl", "delta_h_a_to_b_ev": 0.603, "delta_g_a_to_b_ev": 0.593}
{"tautomer_a": "NC(=O)C1CC(C(=O)O)CCC1=O", "tautomer_b": "N=C(O)C1CC(=C(O)O)CCC1=O", "delta_h_a_to_b_ev": 1.597, "delta_g_a_to_b_ev": 1.605}
{"tautomer_a": "NC(=O)C1CC(C(=O)O)CCC1=O", "tautomer_b": "NC(O)=C1CC(C(=O)O)CC=C1O", "delta_h_a_to_b_ev": 1.094, "delta_g_a_to_b_ev": 1.144}
{"tautomer_a": "NC(=O)C1CC(C(=O)O)CCC1=O", "tautomer_b": "N=C(O)C1=C(O)CCC(=C(O)O)C1", "delta_h_a_to_b_ev": 1.642, "delta_g_a_to_b_ev": 1.660}
{"tautomer_a": "NC(=O)C1CC(C(=O)O)CCC1=O", "tautomer_b": "N=C(O)C1CC(C(=O)O)CC=C1O", "delta_h_a_to_b_ev": 1.013, "delta_g_a_to_b_ev": 1.037}